## Effects of one substituent, computed (isolated molecules, 298.15 K, from a machine-learned potential, ±0.02 eV)

### Bond dissociation enthalpy

substituent: molecule, product, bond dissociation enthalpy (eV)
vinyl: C=CCS(=O)(=O)NCC(C)=O, C=C[CH]S(=O)(=O)NCC(C)=O + [H], 3.782
ethynyl: C#CCS(=O)(=O)NCC(C)=O, C#C[CH]S(=O)(=O)NCC(C)=O + [H], 3.934
dimethylamino: CC(=O)CNS(=O)(=O)CN(C)C, CC(=O)CNS(=O)(=O)[CH]N(C)C + [H], 3.966
phenyl: CC(=O)CNS(=O)(=O)Cc1ccccc1, CC(=O)CNS(=O)(=O)[CH]c1ccccc1 + [H], 3.974
methylthio: CSCS(=O)(=O)NCC(C)=O, CS[CH]S(=O)(=O)NCC(C)=O + [H], 4.004
amino: CC(=O)CNS(=O)(=O)CN, CC(=O)CNS(=O)(=O)[CH]N + [H], 4.031
mercapto: CC(=O)CNS(=O)(=O)CS, CC(=O)CNS(=O)(=O)[CH]S + [H], 4.037
hydroxy: CC(=O)CNS(=O)(=O)CO, CC(=O)CNS(=O)(=O)[CH]O + [H], 4.104
cyano: CC(=O)CNS(=O)(=O)CC#N, CC(=O)CNS(=O)(=O)[CH]C#N + [H], 4.123
formyl: CC(=O)CNS(=O)(=O)CC=O, CC(=O)CNS(=O)(=O)[CH]C=O + [H], 4.145
acetyl: CC(=O)CNS(=O)(=O)CC(C)=O, CC(=O)[CH]S(=O)(=O)NCC(C)=O + [H], 4.211
methoxy: COCS(=O)(=O)NCC(C)=O, CO[CH]S(=O)(=O)NCC(C)=O + [H], 4.224
chloro: CC(=O)CNS(=O)(=O)CCl, CC(=O)CNS(=O)(=O)[CH]Cl + [H], 4.254
acetamido: CC(=O)CNS(=O)(=O)CNC(C)=O, CC(=O)CNS(=O)(=O)[CH]NC(C)=O + [H], 4.257
methoxycarbonyl: COC(=O)CS(=O)(=O)NCC(C)=O, COC(=O)[CH]S(=O)(=O)NCC(C)=O + [H], 4.262
cyclopropyl: CC(=O)CNS(=O)(=O)CC1CC1, CC(=O)CNS(=O)(=O)[CH]C1CC1 + [H], 4.263
bromo: CC(=O)CNS(=O)(=O)CBr, CC(=O)CNS(=O)(=O)[CH]Br + [H], 4.270
isopropyl: CC(=O)CNS(=O)(=O)CC(C)C, CC(=O)CNS(=O)(=O)[CH]C(C)C + [H], 4.278
carboxy: CC(=O)CNS(=O)(=O)CC(=O)O, CC(=O)CNS(=O)(=O)[CH]C(=O)O + [H], 4.279
tert-butyl: CC(=O)CNS(=O)(=O)CC(C)(C)C, CC(=O)CNS(=O)(=O)[CH]C(C)(C)C + [H], 4.289
methyl: CCS(=O)(=O)NCC(C)=O, C[CH]S(=O)(=O)NCC(C)=O + [H], 4.301
benzyl: CC(=O)CNS(=O)(=O)CCc1ccccc1, CC(=O)CNS(=O)(=O)[CH]Cc1ccccc1 + [H], 4.302
ethyl: CCCS(=O)(=O)NCC(C)=O, CC[CH]S(=O)(=O)NCC(C)=O + [H], 4.305
carbamoyl: CC(=O)CNS(=O)(=O)CC(N)=O, CC(=O)CNS(=O)(=O)[CH]C(N)=O + [H], 4.323
hydroxymethyl: CC(=O)CNS(=O)(=O)CCO, CC(=O)CNS(=O)(=O)[CH]CO + [H], 4.331
acetoxy: CC(=O)CNS(=O)(=O)COC(C)=O, CC(=O)CNS(=O)(=O)[CH]OC(C)=O + [H], 4.332
methylsulfonyl: CC(=O)CNS(=O)(=O)CS(C)(=O)=O, CC(=O)CNS(=O)(=O)[CH]S(C)(=O)=O + [H], 4.337
nitro: CC(=O)CNS(=O)(=O)C[N+](=O)[O-], CC(=O)CNS(=O)(=O)[CH][N+](=O)[O-] + [H], 4.366
fluoro: CC(=O)CNS(=O)(=O)CF, CC(=O)CNS(=O)(=O)[CH]F + [H], 4.379
aminomethyl: CC(=O)CNS(=O)(=O)CCN, CC(=O)CNS(=O)(=O)[CH]CN + [H], 4.389
trifluoromethyl: CC(=O)CNS(=O)(=O)CC(F)(F)F, CC(=O)CNS(=O)(=O)[CH]C(F)(F)F + [H], 4.453
H: CC(=O)CNS(C)(=O)=O, [CH2]S(=O)(=O)NCC(C)=O + [H], 4.495

### Deprotonation enthalpy

substituent: molecule, product, deprotonation enthalpy (eV)
nitro: COC(=O)CC(N)C[N+](=O)[O-], COC(=O)CC(N)[CH-][N+](=O)[O-], 15.133
formyl: COC(=O)CC(N)CC=O, COC(=O)CC(N)[CH-]C=O, 15.508
acetyl: COC(=O)CC(N)CC(C)=O, COC(=O)CC(N)[CH-]C(C)=O, 15.551
methylsulfonyl: COC(=O)CC(N)CS(C)(=O)=O, COC(=O)CC(N)[CH-]S(C)(=O)=O, 15.675
carboxy: COC(=O)CC(N)CC(=O)O, COC(=O)CC(N)[CH-]C(=O)O, 15.754
cyano: COC(=O)CC(N)CC#N, COC(=O)CC(N)[CH-]C#N, 15.928
carbamoyl: COC(=O)CC(N)CC(N)=O, COC(=O)CC(N)[CH-]C(N)=O, 16.047

### Hydrogenation of the C=O bond with [H][H]

substituent: molecule, product, reaction enthalpy (eV)
nitro: CC(C)CC(=O)C[N+](=O)[O-], CC(C)CC(O)C[N+](=O)[O-], -0.812
methoxycarbonyl: COC(=O)CC(=O)CC(C)C, COC(=O)CC(O)CC(C)C, -0.766
chloro: CC(C)CC(=O)CCl, CC(C)CC(O)CCl, -0.766
fluoro: CC(C)CC(=O)CF, CC(C)CC(O)CF, -0.734
methoxy: COCC(=O)CC(C)C, COCC(O)CC(C)C, -0.732
dimethylamino: CC(C)CC(=O)CN(C)C, CC(C)CC(O)CN(C)C, -0.716
cyano: CC(C)CC(=O)CC#N, CC(C)CC(O)CC#N, -0.715
bromo: CC(C)CC(=O)CBr, CC(C)CC(O)CBr, -0.712
methylsulfonyl: CC(C)CC(=O)CS(C)(=O)=O, CC(C)CC(O)CS(C)(=O)=O, -0.697
ethynyl: C#CCC(=O)CC(C)C, C#CCC(O)CC(C)C, -0.691
trifluoromethyl: CC(C)CC(=O)CC(F)(F)F, CC(C)CC(O)CC(F)(F)F, -0.691
mercapto: CC(C)CC(=O)CS, CC(C)CC(O)CS, -0.683
acetoxy: CC(=O)OCC(=O)CC(C)C, CC(=O)OCC(O)CC(C)C, -0.680
amino: CC(C)CC(=O)CN, CC(C)CC(O)CN, -0.667
carboxy: CC(C)CC(=O)CC(=O)O, CC(C)CC(O)CC(=O)O, -0.664
carbamoyl: CC(C)CC(=O)CC(N)=O, CC(C)CC(O)CC(N)=O, -0.642
methylthio: CSCC(=O)CC(C)C, CSCC(O)CC(C)C, -0.632
phenyl: CC(C)CC(=O)Cc1ccccc1, CC(C)CC(O)Cc1ccccc1, -0.627
cyclopropyl: CC(C)CC(=O)CC1CC1, CC(C)CC(O)CC1CC1, -0.619
vinyl: C=CCC(=O)CC(C)C, C=CCC(O)CC(C)C, -0.595
acetamido: CC(=O)NCC(=O)CC(C)C, CC(=O)NCC(O)CC(C)C, -0.586
4-(trifluoromethyl)phenyl: CC(C)CC(=O)Cc1ccc(C(F)(F)F)cc1, CC(C)CC(O)Cc1ccc(C(F)(F)F)cc1, -0.580
aminomethyl: CC(C)CC(=O)CCN, CC(C)CC(O)CCN, -0.572
hydroxy: CC(C)CC(=O)CO, CC(C)CC(O)CO, -0.566
H: CC(=O)CC(C)C, CC(C)CC(C)O, -0.558
hydroxymethyl: CC(C)CC(=O)CCO, CC(C)CC(O)CCO, -0.552
methyl: CCC(=O)CC(C)C, CCC(O)CC(C)C, -0.544
benzyl: CC(C)CC(=O)CCc1ccccc1, CC(C)CC(O)CCc1ccccc1, -0.544
ethyl: CCCC(=O)CC(C)C, CCCC(O)CC(C)C, -0.533
isopropyl: CC(C)CC(=O)CC(C)C, CC(C)CC(O)CC(C)C, -0.529
tert-butyl: CC(C)CC(=O)CC(C)(C)C, CC(C)CC(O)CC(C)(C)C, -0.511